Computed positions (Å), a relaxed molecule. Atoms in the order of the SMILES, hydrogens last

**CO[C@H](C=O)/C=C/[N+](=O)[O-]**

Double bonds: C4=O5, C6=C7, N8=O9

C3 [C@H]: H14, C4, C6 anticlockwise seen from O2
C6=C7 E: C3 and N8 on opposite sides

atom x y z
C1 -0.733 -1.584 1.867
O2 -0.621 -0.915 0.621
C3 0.401 0.042 0.631
C4 -0.010 1.262 1.459
O5 0.775 1.977 2.021
C6 0.673 0.514 -0.759
C7 -0.033 0.099 -1.802
N8 0.268 0.605 -3.134
O9 1.163 1.425 -3.270
O10 -0.422 0.155 -4.040
H11 0.188 -2.124 2.097
H12 -1.554 -2.286 1.774
H13 -0.948 -0.886 2.680
H14 1.327 -0.355 1.065
H15 -1.100 1.443 1.475
H16 1.464 1.238 -0.898
H17 -0.840 -0.611 -1.790